Acidities of O=C(O)C(Cc1ccccc1)NC1SCCCC1C(=O)O (calculated, gas phase, 298.15 K, ±0.7 kcal/mol)

ion formed,atom,deprotonation enthalpy (kcal/mol)
O=C([O-])C(Cc1ccccc1)NC1SCCCC1C(=O)O,O,324.8
O=C(O)C(Cc1ccccc1)NC1SCCCC1C(=O)[O-],O,325.5
O=C(O)C(Cc1ccccc1)[N-]C1SCCCC1C(=O)O,N,352.9
O=C(O)[C-](Cc1ccccc1)NC1SCCCC1C(=O)O,C,357.0
O=C(O)[C-]1CCCSC1NC(Cc1ccccc1)C(=O)O,C,360.0